**Vibrations (calculated, gas phase, harmonic)**

C=CCC(=C)CO/C=C/S(C)(=O)=O, C9H14O3S:

Harmonic vibrations (cm^-1): 23, 26, 61, 75, 91, 105, 132, 188, 197, 225, 242, 300, 318, 355, 372, 409, 445, 452, 504, 520, 553, 601, 674, 722, 764, 792, 873, 890, 923, 938, 947, 951, 976, 987, 992, 1003, 1011, 1022, 1051, 1126, 1170, 1240, 1251, 1259, 1266, 1309, 1326, 1338, 1349, 1353, 1376, 1409, 1455, 1462, 1463, 1463, 1485, 1505, 1664, 1689, 1710, 3024, 3045, 3061, 3081, 3095, 3142, 3146, 3151, 3165, 3177, 3212, 3231, 3236, 3238
Zero-point energy: 137.8 kcal/mol
Entropy at 298.15 K (vibrations below 60 cm^-1 counted as 60): 511.9 J/(mol K)
Rotational constants (GHz): 1.385, 0.290, 0.263

CC(C=O)C=O, C4H6O2:

Harmonic vibrations (cm^-1): 63, 106, 181, 236, 274, 375, 515, 666, 827, 880, 929, 969, 1110, 1151, 1163, 1257, 1324, 1400, 1416, 1429, 1499, 1503, 1759, 1791, 2933, 2970, 3040, 3054, 3129, 3147
Zero-point energy: 58.7 kcal/mol
Entropy at 298.15 K (vibrations below 60 cm^-1 counted as 60): 344.6 J/(mol K)
Rotational constants (GHz): 5.729, 2.738, 1.993

CC(C)(C)CSSCc1ccncc1, C11H17NS2:

Harmonic vibrations (cm^-1): 31, 36, 47, 69, 87, 133, 154, 184, 221, 225, 264, 277, 302, 310, 333, 338, 386, 392, 406, 457, 493, 542, 574, 676, 689, 749, 759, 778, 829, 843, 880, 883, 894, 937, 953, 957, 965, 978, 1002, 1008, 1051, 1051, 1090, 1100, 1146, 1150, 1221, 1232, 1239, 1262, 1280, 1288, 1304, 1312, 1368, 1402, 1406, 1430, 1444, 1468, 1471, 1486, 1490, 1491, 1511, 1512, 1523, 1530, 1610, 1645, 3024, 3027, 3031, 3054, 3058, 3102, 3103, 3104, 3108, 3109, 3112, 3118, 3126, 3170, 3174, 3193, 3199
Zero-point energy: 163.5 kcal/mol
Entropy at 298.15 K (vibrations below 60 cm^-1 counted as 60): 523.9 J/(mol K)
Rotational constants (GHz): 0.672, 0.462, 0.327